A distorted molecule, computed forces (hartree/bohr, ±0.00018) and positions (bohr). Atoms in the order of the SMILES, hydrogens last

C#Cc1cc[nH]c(=O)c1

Energy above the relaxed shape: 0.0058 hartree

atom Fx Fy Fz x y z
C1 -0.0003 0.0006 0.0001 -2.013 6.017 0.000
C2 0.0001 -0.0004 0.0002 -1.309 3.850 0.030
C3 0.0007 -0.0013 -0.0009 -0.450 1.287 0.028
C4 0.0000 0.0011 -0.0001 0.960 0.377 -2.099
C5 -0.0001 -0.0008 0.0001 1.763 -2.048 -2.069
N6 0.0001 0.0001 0.0003 1.237 -3.587 -0.070
C7 0.0009 0.0011 -0.0025 -0.115 -2.873 2.073
O8 -0.0003 -0.0007 0.0011 -0.490 -4.382 3.774
C9 0.0387 -0.0241 -0.0590 -0.964 -0.269 2.022
H10 0.0000 -0.0001 -0.0001 -2.643 7.923 -0.006
H11 0.0000 -0.0002 0.0001 1.371 1.597 -3.676
H12 0.0000 0.0000 0.0000 2.835 -2.884 -3.588
H13 0.0001 -0.0001 -0.0002 1.844 -5.390 -0.059
H14 -0.0400 0.0249 0.0610 -1.938 0.332 3.507